Isomers of C11H19N2O3P (calculated, isolated molecules, 298.15 K, ±0.012 eV)

isomer                                       ΔH relative to the lowest isomer listed (eV)
COc1nc2c([nH]1)[C@@H](O)[C@](CCO)(P(C)C)C2   0.000
COc1nc2c([nH]1)[C@@H](O)[C@@](CCO)(P(C)C)C2  0.141